Distorted molecules, calculated positions (Å) and forces (kJ/mol/Å, ±0.9). Atoms in the order of the SMILES, hydrogens last

# CC(=O)Nc1ccc(-c2ccc(F)cc2)cc1

Energy above the relaxed shape: 61.1 kJ/mol

29
positions, forces
C 1.783 -5.420 -0.041 -79.0 -8.5 -1.5
C 1.028 -4.184 0.399 90.6 -27.6 -87.1
O 0.428 -4.180 1.427 -119.2 14.4 175.8
N 1.145 -3.104 -0.421 -75.7 98.8 79.2
C 0.666 -1.768 -0.231 -4.9 -166.2 69.3
C 0.999 -0.839 -1.169 185.0 14.8 -352.1
C 0.565 0.478 -1.161 -80.1 -93.8 208.9
C -0.238 0.862 -0.080 -13.6 -4.0 97.1
C -0.672 2.269 0.059 -124.4 16.7 -193.0
C -1.133 2.962 -1.108 81.0 -26.9 122.7
C -1.567 4.265 -1.047 -1.8 4.5 128.0
C -1.638 4.857 0.198 47.3 2.0 120.4
F -2.039 6.139 0.283 -5.7 -7.7 0.9
C -1.245 4.199 1.392 -98.7 191.8 -79.7
C -0.812 2.919 1.273 117.5 -173.6 120.3
C -0.585 -0.097 0.921 68.9 26.0 -140.3
C -0.139 -1.409 0.848 66.9 240.0 -208.2
H 2.731 -5.435 0.466 36.2 -8.8 17.4
H 1.190 -6.295 0.251 27.1 28.9 0.3
H 1.930 -5.447 -1.104 22.3 -4.5 -51.4
H 1.717 -3.240 -1.198 81.8 -5.2 -127.9
H 1.657 -1.156 -2.080 -112.4 42.4 174.7
H 0.859 1.208 -1.856 41.2 52.0 -91.3
H -1.117 2.538 -2.076 14.4 -78.2 -63.4
H -1.856 4.816 -1.901 -28.1 37.7 -72.8
H -1.305 4.715 2.359 0.5 -23.5 -58.2
H -0.472 2.373 2.174 -27.7 42.5 -51.8
H -1.243 0.155 1.718 -30.8 38.0 46.1
H -0.384 -2.063 1.566 -78.9 -222.3 217.7

# CS/C=C/C=C/C=C\OC(F)(F)F

Energy above the relaxed shape: 100.5 kJ/mol

22
positions, forces
C -3.502 3.725 -2.197 -92.1 52.3 -88.5
S -3.085 2.121 -2.829 284.6 -73.6 351.1
C -1.806 1.860 -1.198 -110.6 -67.9 -209.4
C -1.085 0.745 -0.987 -43.9 17.9 -49.7
C -0.203 0.590 0.143 10.0 3.1 17.8
C 0.533 -0.517 0.374 -4.3 3.7 -3.0
C 1.411 -0.648 1.513 0.4 -0.9 0.9
C 2.157 -1.721 1.785 -0.3 -3.7 -3.6
O 2.116 -2.818 0.935 -2.1 6.7 2.7
C 2.906 -3.851 1.276 4.0 -7.3 -2.6
F 2.747 -4.800 0.376 0.0 2.9 2.9
F 2.602 -4.346 2.477 -1.0 0.8 0.1
F 4.196 -3.510 1.314 -0.8 1.0 0.2
H -2.696 4.453 -2.184 14.7 -20.7 -7.6
H -4.040 3.736 -1.253 5.5 -25.5 -2.1
H -4.191 3.974 -3.001 -31.2 87.1 22.0
H -1.746 2.692 -0.506 -34.5 22.9 -32.7
H -1.153 -0.082 -1.686 1.2 1.5 2.6
H -0.140 1.421 0.839 1.0 -0.9 0.0
H 0.473 -1.350 -0.315 0.3 -0.5 -0.6
H 1.482 0.175 2.210 0.0 1.2 0.6
H 2.811 -1.808 2.639 -1.0 -0.1 -1.1